# Effects of one substituent (computed, isolated molecules, 298.15 K, ±2 kJ/mol)

## Bond dissociation enthalpy

| substituent | molecule | product | bond dissociation enthalpy (kJ/mol) |
| --- | --- | --- | --- |
| methylthio | C=CCNc1cccc(SC)c1 | C=CCNc1[c]c(SC)ccc1 + [H] | 465 |
| dimethylamino | C=CCNc1cccc(N(C)C)c1 | C=CCNc1[c]c(N(C)C)ccc1 + [H] | 466 |
| carbamoyl | C=CCNc1cccc(C(N)=O)c1 | C=CCNc1[c]c(C(N)=O)ccc1 + [H] | 466 |
| cyclopropyl | C=CCNc1cccc(C2CC2)c1 | C=CCNc1[c]c(C2CC2)ccc1 + [H] | 468 |
| benzyl | C=CCNc1cccc(Cc2ccccc2)c1 | C=CCNc1[c]c(Cc2ccccc2)ccc1 + [H] | 469 |
| aminomethyl | C=CCNc1cccc(CN)c1 | C=CCNc1[c]c(CN)ccc1 + [H] | 469 |
| acetyl | C=CCNc1cccc(C(C)=O)c1 | C=CCNc1[c]c(C(C)=O)ccc1 + [H] | 469 |
| vinyl | C=CCNc1cccc(C=C)c1 | C=CCNc1[c]c(C=C)ccc1 + [H] | 470 |
| ethyl | C=CCNc1cccc(CC)c1 | C=CCNc1[c]c(CC)ccc1 + [H] | 471 |
| acetamido | C=CCNc1cccc(NC(C)=O)c1 | C=CCNc1[c]c(NC(C)=O)ccc1 + [H] | 471 |
| phenyl | C=CCNc1cccc(-c2ccccc2)c1 | C=CCNc1[c]c(-c2ccccc2)ccc1 + [H] | 471 |
| methoxy | C=CCNc1cccc(OC)c1 | C=CCNc1[c]c(OC)ccc1 + [H] | 472 |
| acetoxy | C=CCNc1cccc(OC(C)=O)c1 | C=CCNc1[c]c(OC(C)=O)ccc1 + [H] | 472 |
| mercapto | C=CCNc1cccc(S)c1 | C=CCNc1[c]c(S)ccc1 + [H] | 472 |
| amino | C=CCNc1cccc(N)c1 | C=CCNc1[c]c(N)ccc1 + [H] | 474 |
| hydroxy | C=CCNc1cccc(O)c1 | C=CCNc1[c]c(O)ccc1 + [H] | 476 |
| ethynyl | C#Cc1cccc(NCC=C)c1 | C#Cc1[c]c(NCC=C)ccc1 + [H] | 476 |
| bromo | C=CCNc1cccc(Br)c1 | C=CCNc1[c]c(Br)ccc1 + [H] | 476 |
| chloro | C=CCNc1cccc(Cl)c1 | C=CCNc1[c]c(Cl)ccc1 + [H] | 479 |
| cyano | C=CCNc1cccc(C#N)c1 | C=CCNc1[c]c(C#N)ccc1 + [H] | 479 |

| substituent | molecule | product | bond dissociation enthalpy (kJ/mol) |
| --- | --- | --- | --- |
| cyclopropyl | c1cc(C2CC2)on1 | [c]1cc(C2CC2)on1 + [H] | 484 |
| amino | Nc1ccno1 | Nc1c[c]no1 + [H] | 485 |
| hydroxy | Oc1ccno1 | Oc1c[c]no1 + [H] | 486 |
| ethyl | CCc1ccno1 | CCc1c[c]no1 + [H] | 487 |
| acetoxy | CC(=O)Oc1ccno1 | CC(=O)Oc1c[c]no1 + [H] | 487 |
| methylthio | CSc1ccno1 | CSc1c[c]no1 + [H] | 487 |
| isopropyl | CC(C)c1ccno1 | CC(C)c1c[c]no1 + [H] | 488 |
| benzyl | c1ccc(Cc2ccno2)cc1 | [c]1cc(Cc2ccccc2)on1 + [H] | 488 |
| methyl | Cc1ccno1 | Cc1c[c]no1 + [H] | 488 |
| bromo | Brc1ccno1 | Brc1c[c]no1 + [H] | 488 |
| chloro | Clc1ccno1 | Clc1c[c]no1 + [H] | 488 |
| phenyl | c1ccc(-c2ccno2)cc1 | [c]1cc(-c2ccccc2)on1 + [H] | 489 |
| vinyl | C=Cc1ccno1 | C=Cc1c[c]no1 + [H] | 489 |
| H | c1cnoc1 | [c]1ccon1 + [H] | 490 |
| carbamoyl | NC(=O)c1ccno1 | NC(=O)c1c[c]no1 + [H] | 492 |
| methoxycarbonyl | COC(=O)c1ccno1 | COC(=O)c1c[c]no1 + [H] | 492 |
| carboxy | O=C(O)c1ccno1 | O=C(O)c1c[c]no1 + [H] | 493 |
| formyl | O=Cc1ccno1 | O=Cc1c[c]no1 + [H] | 493 |
| nitro | O=[N+]([O-])c1ccno1 | O=[N+]([O-])c1c[c]no1 + [H] | 493 |
| cyano | N#Cc1ccno1 | N#Cc1c[c]no1 + [H] | 494 |

## Deprotonation enthalpy

| substituent | molecule | product | deprotonation enthalpy (kJ/mol) |
| --- | --- | --- | --- |
| methylsulfonyl | CS(=O)(=O)CC(O)Cc1ccccc1 | CS(=O)(=O)CC([O-])Cc1ccccc1 | 1476 |
| nitro | O=[N+]([O-])CC(O)Cc1ccccc1 | O=[N+]([O-])CC([O-])Cc1ccccc1 | 1482 |
| cyano | N#CCC(O)Cc1ccccc1 | N#CCC([O-])Cc1ccccc1 | 1489 |
| hydroxy | OCC(O)Cc1ccccc1 | [O-]C(CO)Cc1ccccc1 | 1499 |
| acetyl | CC(=O)CC(O)Cc1ccccc1 | CC(=O)CC([O-])Cc1ccccc1 | 1509 |
| 4-chlorophenyl | OC(Cc1ccccc1)Cc1ccc(Cl)cc1 | [O-]C(Cc1ccccc1)Cc1ccc(Cl)cc1 | 1510 |
| formyl | O=CCC(O)Cc1ccccc1 | O=CCC([O-])Cc1ccccc1 | 1512 |
| amino | NCC(O)Cc1ccccc1 | NCC([O-])Cc1ccccc1 | 1528 |
| methoxymethyl | COCCC(O)Cc1ccccc1 | COCCC([O-])Cc1ccccc1 | 1534 |
| ethyl | CCCC(O)Cc1ccccc1 | CCCC([O-])Cc1ccccc1 | 1541 |
| cyclopropyl | OC(Cc1ccccc1)CC1CC1 | [O-]C(Cc1ccccc1)CC1CC1 | 1541 |
| H | CC(O)Cc1ccccc1 | CC([O-])Cc1ccccc1 | 1551 |